## Vibrations, computed (isolated molecules, harmonic)

### CC(=O)N[C@@]1(Br)CCC[C@H](C)S1, C8H14BrNOS

Frequencies (harmonic, cm-1): 35, 60, 73, 101, 107, 160, 187, 220, 240, 270, 288, 301, 332, 339, 381, 436, 472, 507, 526, 575, 612, 634, 660, 754, 826, 870, 898, 923, 972, 1003, 1013, 1031, 1056, 1066, 1089, 1133, 1139, 1185, 1219, 1231, 1280, 1293, 1319, 1342, 1379, 1385, 1402, 1404, 1418, 1478, 1479, 1486, 1496, 1497, 1499, 1511, 1535, 1777, 3028, 3036, 3040, 3048, 3053, 3057, 3077, 3097, 3118, 3136, 3147, 3150, 3161, 3595
Zero-point energy: 566 kJ/mol
Entropy at 298.15 K (vibrations below 60 cm^-1 counted as 60): 489.9 J/(mol K)
Rotational constants (GHz): 0.938, 0.465, 0.412

### CC(C)CC(O)(O)c1cn[nH]n1, C7H13N3O2

Frequencies (harmonic, cm-1): 15, 27, 70, 144, 188, 199, 235, 253, 287, 303, 315, 328, 360, 418, 426, 447, 517, 524, 611, 658, 719, 756, 846, 875, 896, 935, 952, 981, 989, 1000, 1048, 1071, 1108, 1151, 1167, 1186, 1205, 1211, 1242, 1267, 1315, 1328, 1352, 1378, 1402, 1407, 1424, 1426, 1433, 1472, 1493, 1499, 1508, 1512, 1517, 1583, 3016, 3023, 3027, 3034, 3079, 3097, 3101, 3111, 3145, 3283, 3683, 3805, 3809
Zero-point energy: 551 kJ/mol
Entropy at 298.15 K (vibrations below 60 cm^-1 counted as 60): 457.4 J/(mol K)
Rotational constants (GHz): 1.297, 0.694, 0.613

### COc1ccc(/C=C\C=C\[Si](C)(C)C)cc1, C14H20OSi

Frequencies (harmonic, cm-1): 18, 26, 39, 69, 79, 107, 144, 152, 165, 170, 175, 185, 193, 208, 224, 243, 270, 285, 302, 331, 372, 416, 428, 481, 521, 540, 611, 638, 655, 676, 700, 701, 714, 737, 752, 775, 784, 798, 828, 838, 847, 860, 864, 870, 890, 962, 977, 985, 1030, 1037, 1078, 1086, 1129, 1183, 1194, 1198, 1213, 1225, 1275, 1286, 1286, 1291, 1294, 1331, 1338, 1346, 1428, 1449, 1458, 1460, 1461, 1470, 1470, 1478, 1480, 1507, 1517, 1550, 1608, 1623, 1660, 1670, 3021, 3025, 3025, 3026, 3089, 3091, 3106, 3107, 3109, 3111, 3112, 3114, 3141, 3154, 3158, 3163, 3177, 3191, 3206, 3221
Zero-point energy: 790 kJ/mol
Entropy at 298.15 K (vibrations below 60 cm^-1 counted as 60): 587.3 J/(mol K)
Rotational constants (GHz): 0.797, 0.188, 0.163

### C[Si](C)(C)[C@@]12Cc3nncnc3C[C@@H]1SCO[C@@H]2C(=O)O, C13H19N3O3SSi

Frequencies (harmonic, cm-1): 25, 40, 54, 84, 95, 116, 134, 136, 155, 173, 178, 206, 214, 227, 240, 251, 258, 272, 286, 314, 317, 334, 345, 365, 398, 444, 478, 500, 519, 520, 548, 596, 636, 645, 676, 682, 686, 695, 703, 709, 724, 755, 762, 768, 787, 797, 810, 862, 870, 873, 875, 906, 929, 951, 971, 984, 993, 1033, 1053, 1065, 1080, 1123, 1130, 1154, 1206, 1228, 1239, 1246, 1264, 1274, 1285, 1285, 1289, 1292, 1300, 1327, 1336, 1346, 1375, 1380, 1398, 1407, 1456, 1459, 1462, 1468, 1471, 1480, 1483, 1483, 1485, 1495, 1568, 1593, 1840, 3015, 3021, 3022, 3023, 3025, 3027, 3030, 3049, 3091, 3095, 3096, 3100, 3124, 3133, 3141, 3149, 3158, 3206, 3693
Zero-point energy: 831 kJ/mol
Entropy at 298.15 K (vibrations below 60 cm^-1 counted as 60): 614.4 J/(mol K)
Rotational constants (GHz): 0.369, 0.252, 0.214

### C[Si](C)(C)[C@@]12Cc3nncnc3C[C@@H]1SCO[C@H]2C(=O)O, C13H19N3O3SSi

Frequencies (harmonic, cm-1): 38, 47, 75, 84, 94, 113, 130, 158, 171, 180, 189, 196, 204, 208, 219, 230, 234, 244, 268, 275, 293, 320, 333, 347, 395, 406, 469, 477, 496, 526, 580, 606, 610, 624, 649, 668, 678, 690, 697, 703, 724, 751, 761, 770, 779, 793, 823, 864, 872, 874, 894, 916, 939, 943, 973, 989, 1018, 1036, 1058, 1077, 1106, 1112, 1136, 1159, 1170, 1207, 1211, 1243, 1274, 1278, 1284, 1287, 1293, 1296, 1312, 1325, 1341, 1344, 1354, 1366, 1387, 1436, 1455, 1458, 1463, 1464, 1468, 1470, 1475, 1482, 1483, 1487, 1567, 1594, 1832, 2992, 3016, 3016, 3023, 3028, 3030, 3056, 3067, 3099, 3100, 3106, 3113, 3114, 3117, 3125, 3137, 3148, 3206, 3761
Zero-point energy: 829 kJ/mol
Entropy at 298.15 K (vibrations below 60 cm^-1 counted as 60): 618.8 J/(mol K)
Rotational constants (GHz): 0.403, 0.235, 0.211

### C[Si](C)(C)[C@@]12Cc3nncnc3C[C@H]1SCO[C@H]2C(=O)O, C13H19N3O3SSi

Frequencies (harmonic, cm-1): 27, 54, 70, 87, 92, 120, 129, 151, 177, 200, 206, 211, 215, 227, 232, 241, 250, 261, 273, 289, 291, 310, 315, 329, 404, 466, 477, 496, 507, 523, 541, 595, 608, 646, 652, 682, 684, 690, 694, 701, 740, 750, 762, 771, 782, 790, 840, 864, 865, 873, 899, 914, 932, 955, 970, 978, 1005, 1051, 1066, 1089, 1096, 1126, 1129, 1160, 1205, 1208, 1229, 1236, 1266, 1272, 1288, 1292, 1297, 1306, 1321, 1325, 1343, 1358, 1371, 1379, 1389, 1404, 1453, 1457, 1458, 1462, 1465, 1470, 1474, 1482, 1483, 1484, 1571, 1593, 1846, 2945, 2970, 3008, 3022, 3026, 3027, 3031, 3037, 3094, 3101, 3109, 3111, 3117, 3124, 3132, 3134, 3141, 3207, 3692
Zero-point energy: 830 kJ/mol
Entropy at 298.15 K (vibrations below 60 cm^-1 counted as 60): 613.4 J/(mol K)
Rotational constants (GHz): 0.416, 0.229, 0.202